Distorted molecules: calculated positions (Å), relaxed positions (Å), forces (eV/Å, ±0.009) and work on the way back, half of force times distance (eV); atoms in the order of the SMILES, hydrogens last

## C=C[C@H](CF)C[C@H](C=C)C(C)C

31
positions, relaxed positions, forces, work
C 0.108 0.773 3.282 0.122 0.768 3.273 0.468 -0.646 -0.538 0.007
C 1.025 0.665 2.298 1.013 0.696 2.285 -0.211 2.060 0.840 0.028
C 1.233 -0.541 1.482 1.236 -0.514 1.427 0.636 0.386 -2.245 0.068
C 2.641 -1.066 1.729 2.628 -1.050 1.702 -0.917 0.049 -2.281 0.037
F 2.852 -2.211 0.936 2.865 -2.191 0.946 0.029 0.361 0.543 0.007
C 1.059 -0.184 -0.078 1.065 -0.188 -0.059 -0.336 -1.285 1.580 0.017
C -0.377 0.219 -0.427 -0.365 0.219 -0.429 0.464 -0.072 -0.740 0.004
C -1.313 -0.919 -0.253 -1.302 -0.936 -0.234 0.580 -1.380 -0.350 0.012
C -2.373 -0.903 0.542 -2.371 -0.914 0.562 -0.356 -0.019 -0.040 -0.001
C -0.467 0.821 -1.849 -0.434 0.805 -1.855 2.212 -0.362 0.317 0.038
C -0.044 -0.217 -2.908 -0.060 -0.195 -2.943 -1.526 1.905 -1.426 0.058
C -1.817 1.382 -2.137 -1.808 1.402 -2.134 -0.406 1.680 0.737 0.016
H -0.520 -0.097 3.512 -0.517 -0.073 3.510 0.182 0.469 0.022 0.006
H -0.002 1.673 3.871 0.004 1.665 3.863 -0.064 -0.044 -0.076 0.000
H 1.644 1.600 2.057 1.632 1.562 2.064 -0.754 -1.523 0.273 0.034
H 0.536 -1.326 1.710 0.516 -1.284 1.712 -0.445 -0.274 0.349 -0.001
H 2.730 -1.307 2.736 2.741 -1.322 2.750 0.486 -0.686 1.752 0.020
H 3.370 -0.333 1.422 3.392 -0.317 1.435 0.358 0.209 0.023 0.006
H 1.360 -1.084 -0.632 1.366 -1.059 -0.641 -0.082 0.334 0.063 0.004
H 1.752 0.604 -0.294 1.750 0.626 -0.323 0.406 0.571 -0.290 0.010
H -0.680 1.014 0.219 -0.679 1.016 0.254 -0.254 0.559 0.766 0.014
H -1.042 -1.878 -0.780 -1.067 -1.848 -0.774 -0.356 1.060 0.488 0.022
H -2.654 -0.021 1.089 -2.628 -0.027 1.126 0.017 0.240 0.134 0.002
H -3.026 -1.751 0.631 -3.012 -1.778 0.670 -0.103 -0.263 0.051 0.004
H 0.325 1.635 -1.852 0.299 1.619 -1.880 -0.955 -0.629 -0.131 0.019
H -0.087 0.307 -3.907 -0.079 0.290 -3.919 0.127 -0.604 0.821 0.001
H 0.921 -0.621 -2.807 0.936 -0.609 -2.799 1.178 -0.395 0.376 0.008
H -0.771 -1.010 -2.962 -0.771 -1.021 -2.976 -0.236 -0.409 0.025 0.002
H -2.578 0.627 -2.118 -2.572 0.624 -2.143 -0.367 -0.455 -0.160 0.002
H -1.810 1.893 -3.097 -1.822 1.902 -3.102 -0.177 -0.057 -0.121 0.001
H -2.123 2.151 -1.362 -2.084 2.131 -1.371 0.401 -0.784 -0.761 0.019

Sum of the work: 0.463 eV. Energy above the relaxed shape: 0.470 eV

## NC(=O)[C@H]1C=CCC[C@@H]1Cc1ccccc1

33
positions, relaxed positions, forces, work
N 2.486 1.116 2.509 2.384 1.057 2.545 0.993 0.826 3.486 -0.012
C 2.240 0.220 1.482 2.171 0.358 1.398 -2.468 2.346 2.029 0.162
O 2.909 0.218 0.548 3.032 0.236 0.546 5.600 -0.821 -5.430 0.342
C 0.874 -0.301 1.242 0.764 -0.196 1.228 -3.562 -1.065 1.349 0.131
C 0.248 -0.873 2.689 0.226 -0.773 2.511 -2.416 3.041 -5.629 0.680
C -1.106 -0.551 2.861 -1.011 -0.557 2.963 6.357 -3.441 6.094 0.623
C -2.033 0.251 2.235 -2.032 0.239 2.205 -2.214 -0.469 -5.192 0.080
C -1.422 0.566 0.569 -1.610 0.441 0.756 -5.404 -8.028 3.627 1.349
C -0.035 0.872 0.649 -0.159 0.904 0.668 -0.256 -3.838 2.249 -0.024
C 0.271 1.353 -0.588 0.238 1.349 -0.750 4.136 0.630 -8.294 0.602
C 0.027 0.218 -1.799 0.074 0.291 -1.812 -10.401 10.334 4.282 0.105
C 0.982 -0.469 -2.014 1.120 -0.584 -2.112 10.071 -9.896 -4.818 1.500
C 0.786 -1.550 -3.076 0.963 -1.567 -3.085 13.272 0.335 7.732 1.137
C -0.204 -1.673 -3.771 -0.238 -1.688 -3.774 -6.261 -3.416 -6.337 0.142
C -1.225 -0.825 -3.603 -1.284 -0.816 -3.488 -5.217 6.299 3.998 0.412
C -1.286 0.230 -2.531 -1.124 0.166 -2.516 9.993 -9.352 -3.061 1.086
H 3.498 1.612 2.865 3.307 1.412 2.716 -3.936 -2.449 -1.896 0.762
H 1.760 0.994 3.246 1.714 1.042 3.289 1.248 0.553 -0.386 -0.024
H 0.751 -0.939 0.289 0.857 -0.989 0.483 1.176 -0.160 2.161 0.276
H 1.022 -1.352 3.241 0.899 -1.401 3.083 -0.457 -0.657 0.940 -0.030
H -1.293 -0.913 3.915 -1.311 -0.998 3.906 -0.843 0.363 -0.915 -0.004
H -2.247 1.224 2.569 -2.180 1.207 2.694 0.165 1.176 1.089 0.064
H -3.026 -0.334 2.313 -2.995 -0.273 2.253 1.191 1.054 -0.820 0.075
H -2.249 1.135 0.345 -2.260 1.173 0.274 -0.693 2.465 -1.408 0.101
H -1.785 -0.535 0.010 -1.720 -0.497 0.207 1.630 2.938 1.381 0.245
H 0.008 1.618 1.270 -0.053 1.781 1.316 0.593 4.331 3.917 0.425
H 1.402 1.717 -0.660 1.275 1.685 -0.739 -2.347 -0.568 -0.196 0.166
H -0.407 2.080 -1.009 -0.380 2.212 -1.009 0.038 1.014 0.776 0.067
H 2.002 -0.385 -1.529 2.058 -0.485 -1.580 -1.554 -0.209 -0.545 -0.019
H 1.750 -2.298 -3.150 1.784 -2.234 -3.308 -2.558 1.843 -0.025 0.017
H -0.281 -2.497 -4.489 -0.357 -2.450 -4.531 -0.118 0.392 0.130 0.011
H -2.213 -0.826 -4.004 -2.218 -0.895 -4.026 -0.192 -0.788 -1.321 0.042
H -1.903 0.916 -2.369 -1.938 0.849 -2.309 -5.567 5.217 1.034 -0.046

Sum of the work: 10.441 eV. Energy above the relaxed shape: 10.501 eV

## C[Si](C)(C)O/C=C\c1ccncc1

28
positions, relaxed positions, forces, work
C -3.100 -0.141 -0.567 -3.100 -0.141 -0.567 0.014 0.087 -0.021 0.000
Si -2.010 -0.503 0.883 -2.010 -0.503 0.883 0.082 -0.906 -0.320 0.000
C -2.339 0.634 2.314 -2.339 0.634 2.314 -0.046 -0.197 0.126 0.000
C -2.106 -2.361 1.319 -2.132 -2.279 1.418 -1.837 5.071 6.913 0.574
O -0.465 -0.216 0.313 -0.465 -0.216 0.313 0.059 0.104 0.015 0.000
C 0.656 -0.398 1.043 0.656 -0.398 1.043 -0.025 0.017 -0.024 0.000
C 1.894 -0.117 0.612 1.894 -0.117 0.612 0.032 -0.001 0.030 0.000
C 2.309 0.430 -0.675 2.309 0.430 -0.675 0.035 0.010 -0.011 0.000
C 1.446 0.733 -1.733 1.446 0.733 -1.733 -0.016 -0.009 -0.003 0.000
C 1.972 1.249 -2.909 1.972 1.249 -2.909 0.064 0.015 -0.005 0.000
N 3.271 1.489 -3.118 3.271 1.489 -3.118 -0.028 -0.016 0.021 0.000
C 4.093 1.199 -2.105 4.093 1.199 -2.105 -0.024 0.019 -0.037 0.000
C 3.669 0.678 -0.893 3.669 0.678 -0.893 -0.004 -0.026 0.041 0.000
H -2.842 -0.780 -1.413 -2.842 -0.780 -1.413 0.004 0.004 0.033 0.000
H -2.998 0.896 -0.885 -2.998 0.896 -0.885 -0.016 0.031 -0.020 0.000
H -4.147 -0.316 -0.322 -4.147 -0.316 -0.322 -0.028 -0.003 0.007 0.000
H -1.661 0.435 3.145 -1.661 0.435 3.145 -0.002 0.017 0.012 0.000
H -2.212 1.676 2.021 -2.212 1.676 2.021 0.014 -0.044 -0.061 0.000
H -3.358 0.510 2.685 -3.358 0.510 2.685 0.011 0.007 0.002 0.000
H -1.916 -2.954 0.588 -1.916 -2.954 0.588 1.186 -3.920 -4.554 0.000
H -3.136 -2.505 1.782 -3.136 -2.505 1.782 1.044 -0.128 -0.864 0.000
H -1.434 -2.506 2.225 -1.434 -2.506 2.225 -0.476 -0.135 -1.251 0.000
H 0.520 -0.801 2.042 0.520 -0.801 2.042 -0.001 -0.007 0.002 0.000
H 2.686 -0.321 1.321 2.686 -0.321 1.321 -0.020 0.003 -0.015 0.000
H 0.385 0.568 -1.644 0.385 0.568 -1.644 -0.009 -0.002 0.004 0.000
H 1.312 1.483 -3.735 1.312 1.483 -3.735 -0.012 0.005 -0.008 0.000
H 5.144 1.394 -2.275 5.144 1.394 -2.275 0.010 -0.002 -0.002 0.000
H 4.393 0.465 -0.117 4.393 0.465 -0.117 -0.013 0.006 -0.010 0.000

Sum of the work: 0.574 eV. Energy above the relaxed shape: 0.514 eV

## CO[C@H]1N[C@H]1c1ccncc1

21
positions, relaxed positions, forces, work
C -0.383 -1.506 -2.667 -0.388 -1.521 -2.681 -2.061 -2.396 -1.744 0.035
O 0.232 -0.797 -1.743 0.305 -0.771 -1.698 3.316 1.311 3.306 0.212
C -0.012 0.522 -1.723 -0.075 0.548 -1.708 -1.876 1.932 0.286 0.086
N -1.398 0.839 -1.148 -1.374 0.848 -1.131 3.558 -2.473 1.610 0.045
C -0.137 1.290 -0.423 -0.149 1.269 -0.419 -1.206 -3.718 0.033 0.046
C 0.096 0.575 0.919 0.156 0.599 0.868 3.148 4.482 -3.044 0.226
C -0.507 -0.572 1.248 -0.523 -0.535 1.300 -2.142 -1.124 0.476 0.009
C -0.188 -1.058 2.485 -0.164 -1.107 2.512 0.403 -2.876 2.330 0.107
N 0.810 -0.624 3.314 0.803 -0.639 3.307 -1.006 0.240 -1.099 0.006
C 1.463 0.452 2.894 1.445 0.452 2.884 -1.771 0.561 -3.345 0.033
C 1.179 1.159 1.633 1.162 1.101 1.688 -2.993 -6.111 4.003 0.313
H -1.449 -1.472 -2.459 -1.463 -1.483 -2.503 -0.469 0.058 -0.582 0.016
H -0.108 -2.568 -2.595 -0.036 -2.544 -2.602 0.226 0.405 0.106 0.013
H -0.134 -1.168 -3.656 -0.172 -1.141 -3.684 -0.170 0.186 -0.805 0.017
H 0.299 1.124 -2.621 0.225 1.098 -2.597 -0.303 -0.749 0.771 0.030
H -1.751 1.600 -1.567 -1.808 1.637 -1.593 -1.755 3.299 -2.065 0.138
H 0.145 2.298 -0.454 0.111 2.321 -0.453 0.206 1.290 -0.070 0.011
H -1.353 -0.954 0.637 -1.317 -0.952 0.700 0.923 0.196 0.579 0.035
H -0.660 -2.006 2.904 -0.682 -1.989 2.869 0.358 1.415 -0.820 0.022
H 2.215 0.776 3.508 2.224 0.828 3.534 1.829 0.864 1.395 0.049
H 1.733 1.957 1.428 1.720 1.984 1.407 1.786 3.209 -1.321 0.046

Sum of the work: 1.495 eV. Energy above the relaxed shape: 1.473 eV